**Bonds broken and formed, calculated (gas phase, 298.15 K, bond dissociation enthalpies in kcal/mol, from a machine-learned potential, ±0.5 kcal/mol)**

Nc1cccc(NCBr)c1 + hydrogen ([H][H]) -> aniline (Nc1ccccc1) + NCBr: ΔH -8.5 kcal/mol
  broken: C-N in Nc1cccc(NCBr)c1 104.0, H-H in hydrogen ([H][H]) 104.1
  formed: C-H in aniline (Nc1ccccc1) 112.4, N-H in NCBr 104.2